Computed reaction enthalpies from bond strengths (gas phase, 298.15 K, bond dissociation enthalpies in kcal/mol, ±0.5 kcal/mol)

C=Cc1ccc([N+](=O)[O-])cn1 + OO (hydrogen peroxide) → O (water) + C=Cc1cc(O)c([N+](=O)[O-])cn1; broken H-C in C=Cc1ccc([N+](=O)[O-])cn1 115.2, O-O in OO (hydrogen peroxide) 50.1; formed H-O in O (water) 118.6, C-O in C=Cc1cc(O)c([N+](=O)[O-])cn1 119.6; ΔH 165.3 - 238.2 = -72.9 kcal/mol

CC#CC(F)CC(F)F + C (methane) → CCC(F)F + CC#CCF; broken C-C in CC#CC(F)CC(F)F 82.6, C-H in C (methane) 104.7; formed C-C in CCC(F)F 92.6, C-H in CC#CCF 88.8; ΔH 187.3 - 181.4 = 5.9 kcal/mol

COc1ccc([SiH3])cc1 + OO (hydrogen peroxide) → COO (methyl hydroperoxide) + Oc1ccc([SiH3])cc1; broken O-C in COc1ccc([SiH3])cc1 102.1, O-O in OO (hydrogen peroxide) 50.1; formed O-O in COO (methyl hydroperoxide) 44.1, C-O in Oc1ccc([SiH3])cc1 111.8; ΔH 152.2 - 155.9 = -3.7 kcal/mol